Geometry and vibrations of COC(=O)c1cc(CNN)c([N+](=O)[O-])c(C(N)=O)c1, C10H12N4O5 (computed, gas phase, Å, at the energy minimum):

31
COC(=O)c1cc(CNN)c([N+](=O)[O-])c(C(N)=O)c1
H 1.249 -2.099 3.374
H -2.136 0.104 -4.687
H 0.212 -3.367 3.908
H 2.026 4.597 1.769
H 0.494 1.689 -1.071
C -0.068 -1.315 1.307
C 0.195 -0.055 1.822
H 0.218 0.112 2.889
C -0.124 -1.458 -0.080
H 1.160 5.280 0.363
C -0.403 -2.468 2.207
H 0.360 -1.572 -2.751
C 1.091 4.616 1.217
N -0.350 -2.797 -0.639
H 0.288 4.922 1.881
O 0.460 -3.660 -0.348
N -1.367 -0.450 -4.338
N -1.324 -0.273 -2.920
N 0.362 -2.562 3.326
H -1.954 -0.925 -2.463
C 0.338 0.849 -0.411
O -1.331 -3.209 1.962
H -1.551 -1.420 -4.574
C 0.026 -0.570 -2.458
C 0.082 -0.408 -0.963
O -1.308 -2.938 -1.385
O 0.815 3.320 0.670
O 0.769 2.532 2.771
H 0.698 0.147 -2.925
C 0.676 2.353 1.583
C 0.398 1.026 0.964

Harmonic vibrations (cm^-1): 38, 44, 50, 56, 70, 100, 114, 124, 145, 150, 158, 161, 223, 239, 259, 274, 280, 305, 330, 350, 353, 364, 393, 465, 517, 532, 565, 574, 603, 642, 671, 720, 770, 776, 789, 810, 847, 856, 907, 939, 952, 958, 978, 1018, 1035, 1098, 1107, 1118, 1163, 1174, 1186, 1217, 1234, 1245, 1274, 1319, 1326, 1341, 1377, 1405, 1410, 1458, 1480, 1492, 1497, 1508, 1521, 1526, 1599, 1628, 1645, 1652, 1672, 1771, 1783, 2997, 3069, 3102, 3153, 3185, 3208, 3216, 3452, 3479, 3583, 3597, 3732
Zero-point energy: 148.0 kcal/mol
Entropy at 298.15 K (vibrations below 60 cm^-1 counted as 60): 591.8 J/(mol K)
Rotational constants (GHz): 0.437, 0.289, 0.183